Calculated enthalpies of isomers (isolated molecules, 298.15 K)

C6H10O2 (±0.4 kcal/mol)

{"isomer": "O=C[C@H]1CCC[C@H]1O", "relative_enthalpy_kcal_per_mol": 0.0}
{"isomer": "COC/C=C(\\C)C=O", "relative_enthalpy_kcal_per_mol": 22.5}
{"isomer": "COCC#CCCO", "relative_enthalpy_kcal_per_mol": 50.5}

C9H12O5 (±0.2 kcal/mol)

{"isomer": "C=C[C@H](OC/C=C/C(=O)O)C(=O)OC", "relative_enthalpy_kcal_per_mol": 0.0}
{"isomer": "C=C[C@H](OC/C=C\\C(=O)O)C(=O)OC", "relative_enthalpy_kcal_per_mol": 0.5}

C2H2Br2 (±0.14 kcal/mol)

{"isomer": "Br/C=C\\Br", "relative_enthalpy_kcal_per_mol": 0.0}
{"isomer": "Br/C=C/Br", "relative_enthalpy_kcal_per_mol": 0.2}

C2H7NO3S (±0.3 kcal/mol)

{"isomer": "NCCS(=O)(=O)O", "relative_enthalpy_kcal_per_mol": 0.0}
{"isomer": "NS(=O)(=O)CCO", "relative_enthalpy_kcal_per_mol": 7.6}
{"isomer": "CS(=O)(=O)OCN", "relative_enthalpy_kcal_per_mol": 8.4}
{"isomer": "CS(=O)(=O)NCO", "relative_enthalpy_kcal_per_mol": 8.8}

C6H7NO5 (±0.2 kcal/mol)

{"isomer": "NC(=O)/C=C/C(=O)OCC(=O)O", "relative_enthalpy_kcal_per_mol": 0.0}
{"isomer": "NC(=O)/C=C\\C(=O)OCC(=O)O", "relative_enthalpy_kcal_per_mol": 2.0}

C17H29NOS (±0.3 kcal/mol)

{"isomer": "CN(C1CCSCC1)[C@H]1CCC[C@]23COCC[C@H]2C[C@H]13", "relative_enthalpy_kcal_per_mol": 0.0}
{"isomer": "CN(C1CCSCC1)[C@H]1CCC[C@]23COCC[C@H]2C[C@@H]13", "relative_enthalpy_kcal_per_mol": 10.9}
{"isomer": "CN(C1CCSCC1)[C@H]1CCC[C@]23COCC[C@@H]2C[C@H]13", "relative_enthalpy_kcal_per_mol": 11.4}
{"isomer": "CN(C1CCSCC1)[C@H]1CCC[C@]23COCC[C@@H]2C[C@@H]13", "relative_enthalpy_kcal_per_mol": 45.2}

C11H13FO4 (±0.7 kcal/mol)

{"isomer": "CO[C@](O)(CCC(=O)O)c1ccc(F)cc1", "relative_enthalpy_kcal_per_mol": 0.0}
{"isomer": "CO[C@](O)(CC(=O)O)Cc1ccc(F)cc1", "relative_enthalpy_kcal_per_mol": 1.9}
{"isomer": "COC(=O)[C@H](O)[C@H](O)Cc1ccc(F)cc1", "relative_enthalpy_kcal_per_mol": 8.6}
{"isomer": "O=C(OCCCO)OCc1ccc(F)cc1", "relative_enthalpy_kcal_per_mol": 9.0}
{"isomer": "CO[C@](O)(COC(C)=O)c1ccc(F)cc1", "relative_enthalpy_kcal_per_mol": 9.7}
{"isomer": "COC(=O)[C@](O)(Cc1ccc(F)cc1)OC", "relative_enthalpy_kcal_per_mol": 15.7}

C10H8F3NO2 (±0.7 kcal/mol)

{"isomer": "NC(=O)CC(=O)c1cccc(C(F)(F)F)c1", "relative_enthalpy_kcal_per_mol": 0.0}
{"isomer": "C=CN(C(=O)O)c1ccc(C(F)(F)F)cc1", "relative_enthalpy_kcal_per_mol": 10.8}
{"isomer": "O=C[C@H](NC(=O)c1ccccc1)C(F)(F)F", "relative_enthalpy_kcal_per_mol": 12.7}
{"isomer": "C=C(C(N)=O)c1cccc(OC(F)(F)F)c1", "relative_enthalpy_kcal_per_mol": 15.7}
{"isomer": "N#CC(O)(O)Cc1ccc(C(F)(F)F)cc1", "relative_enthalpy_kcal_per_mol": 20.2}
{"isomer": "O=C(/C=C/[C@H](O)C(F)(F)F)c1ccncc1", "relative_enthalpy_kcal_per_mol": 36.9}
{"isomer": "CC(=O)c1cccc(C(F)(F)F)c1/C=N/O", "relative_enthalpy_kcal_per_mol": 54.5}
{"isomer": "O=CC/C(=N\\O)c1ccc(C(F)(F)F)cc1", "relative_enthalpy_kcal_per_mol": 54.8}